Bond lengths and angles (computed, gas phase, atoms numbered as in the SMILES, hydrogens last)

CC(=O)OC=C=Cc1ccc(Cl)cc1:

{"bond": "C1-C2", "length_angstrom": 1.497}
{"bond": "C2=O3", "length_angstrom": 1.200}
{"bond": "C2-O4", "length_angstrom": 1.363}
{"bond": "O4-C5", "length_angstrom": 1.389}
{"bond": "C5=C6", "length_angstrom": 1.305}
{"bond": "C6=C7", "length_angstrom": 1.313}
{"bond": "C7-C8", "length_angstrom": 1.470}
{"bond": "C8:C9", "length_angstrom": 1.398}
{"bond": "C9:C10", "length_angstrom": 1.385}
{"bond": "C10:C11", "length_angstrom": 1.391}
{"bond": "C11-Cl12", "length_angstrom": 1.730}
{"bond": "C11:C13", "length_angstrom": 1.387}
{"bond": "C13:C14", "length_angstrom": 1.390}
{"bond": "C14:C8", "length_angstrom": 1.395}
{"bond": "C1-H15", "length_angstrom": 1.088}
{"bond": "C1-H16", "length_angstrom": 1.088}
{"bond": "C1-H17", "length_angstrom": 1.084}
{"bond": "C5-H18", "length_angstrom": 1.080}
{"bond": "C7-H19", "length_angstrom": 1.085}
{"bond": "C9-H20", "length_angstrom": 1.082}
{"bond": "C10-H21", "length_angstrom": 1.080}
{"bond": "C13-H22", "length_angstrom": 1.080}
{"bond": "C14-H23", "length_angstrom": 1.082}

{"angle": "C1-C2-O3", "value_degrees": 126.3}
{"angle": "C1-C2-O4", "value_degrees": 110.0}
{"angle": "O3-C2-O4", "value_degrees": 123.7}
{"angle": "C2-O4-C5", "value_degrees": 116.1}
{"angle": "O4-C5-C6", "value_degrees": 120.0}
{"angle": "C5-C6-C7", "value_degrees": 177.6}
{"angle": "C6-C7-C8", "value_degrees": 125.0}
{"angle": "C7-C8-C9", "value_degrees": 121.9}
{"angle": "C7-C8-C14", "value_degrees": 119.4}
{"angle": "C9-C8-C14", "value_degrees": 118.8}
{"angle": "C8-C9-C10", "value_degrees": 120.8}
{"angle": "C9-C10-C11", "value_degrees": 119.3}
{"angle": "C10-C11-Cl12", "value_degrees": 119.4}
{"angle": "C10-C11-C13", "value_degrees": 121.1}

C/N=C/P(C)C:

{"bond": "C1-N2", "length_angstrom": 1.451}
{"bond": "N2=C3", "length_angstrom": 1.270}
{"bond": "C3-P4", "length_angstrom": 1.820}
{"bond": "P4-C5", "length_angstrom": 1.840}
{"bond": "P4-C6", "length_angstrom": 1.828}
{"bond": "C1-H7", "length_angstrom": 1.089}
{"bond": "C1-H8", "length_angstrom": 1.089}
{"bond": "C1-H9", "length_angstrom": 1.095}
{"bond": "C3-H10", "length_angstrom": 1.101}
{"bond": "C5-H11", "length_angstrom": 1.089}
{"bond": "C5-H12", "length_angstrom": 1.090}
{"bond": "C5-H13", "length_angstrom": 1.090}
{"bond": "C6-H14", "length_angstrom": 1.089}
{"bond": "C6-H15", "length_angstrom": 1.089}
{"bond": "C6-H16", "length_angstrom": 1.088}

{"angle": "C1-N2-C3", "value_degrees": 117.3}
{"angle": "N2-C3-P4", "value_degrees": 122.8}
{"angle": "C3-P4-C5", "value_degrees": 98.1}
{"angle": "C3-P4-C6", "value_degrees": 99.9}
{"angle": "C5-P4-C6", "value_degrees": 101.1}

C/N=C\P(C)C:

{"bond": "C1-N2", "length_angstrom": 1.452}
{"bond": "N2=C3", "length_angstrom": 1.272}
{"bond": "C3-P4", "length_angstrom": 1.845}
{"bond": "P4-C5", "length_angstrom": 1.836}
{"bond": "P4-C6", "length_angstrom": 1.842}
{"bond": "C1-H7", "length_angstrom": 1.087}
{"bond": "C1-H8", "length_angstrom": 1.090}
{"bond": "C1-H9", "length_angstrom": 1.095}
{"bond": "C3-H10", "length_angstrom": 1.092}
{"bond": "C5-H11", "length_angstrom": 1.089}
{"bond": "C5-H12", "length_angstrom": 1.090}
{"bond": "C5-H13", "length_angstrom": 1.089}
{"bond": "C6-H14", "length_angstrom": 1.090}
{"bond": "C6-H15", "length_angstrom": 1.088}
{"bond": "C6-H16", "length_angstrom": 1.089}

{"angle": "C1-N2-C3", "value_degrees": 118.5}
{"angle": "N2-C3-P4", "value_degrees": 128.1}
{"angle": "C3-P4-C5", "value_degrees": 97.1}
{"angle": "C3-P4-C6", "value_degrees": 99.2}
{"angle": "C5-P4-C6", "value_degrees": 99.4}

C=CC/C=C\C(=C)OC(F)(F)F:

{"bond": "C1=C2", "length_angstrom": 1.332}
{"bond": "C2-C3", "length_angstrom": 1.503}
{"bond": "C3-C4", "length_angstrom": 1.505}
{"bond": "C4=C5", "length_angstrom": 1.342}
{"bond": "C5-C6", "length_angstrom": 1.457}
{"bond": "C6=C7", "length_angstrom": 1.336}
{"bond": "C6-O8", "length_angstrom": 1.391}
{"bond": "O8-C9", "length_angstrom": 1.347}
{"bond": "C9-F10", "length_angstrom": 1.321}
{"bond": "C9-F11", "length_angstrom": 1.332}
{"bond": "C9-F12", "length_angstrom": 1.332}
{"bond": "C1-H13", "length_angstrom": 1.082}
{"bond": "C1-H14", "length_angstrom": 1.080}
{"bond": "C2-H15", "length_angstrom": 1.084}
{"bond": "C3-H16", "length_angstrom": 1.087}
{"bond": "C3-H17", "length_angstrom": 1.090}
{"bond": "C4-H18", "length_angstrom": 1.084}
{"bond": "C5-H19", "length_angstrom": 1.082}
{"bond": "C7-H20", "length_angstrom": 1.076}
{"bond": "C7-H21", "length_angstrom": 1.078}

{"angle": "C1-C2-C3", "value_degrees": 124.2}
{"angle": "C2-C3-C4", "value_degrees": 110.8}
{"angle": "C3-C4-C5", "value_degrees": 129.9}
{"angle": "C4-C5-C6", "value_degrees": 129.9}
{"angle": "C5-C6-C7", "value_degrees": 122.7}
{"angle": "C5-C6-O8", "value_degrees": 112.6}
{"angle": "C7-C6-O8", "value_degrees": 124.7}
{"angle": "C6-O8-C9", "value_degrees": 120.7}
{"angle": "O8-C9-F10", "value_degrees": 107.1}
{"angle": "O8-C9-F11", "value_degrees": 112.8}
{"angle": "O8-C9-F12", "value_degrees": 112.8}
{"angle": "F10-C9-F11", "value_degrees": 108.2}
{"angle": "F10-C9-F12", "value_degrees": 108.3}
{"angle": "F11-C9-F12", "value_degrees": 107.5}

CC(=O)CC(C)(C)[C@@H]1CCNC1:

{"bond": "C1-C2", "length_angstrom": 1.507}
{"bond": "C2=O3", "length_angstrom": 1.214}
{"bond": "C2-C4", "length_angstrom": 1.514}
{"bond": "C4-C5", "length_angstrom": 1.549}
{"bond": "C5-C6", "length_angstrom": 1.529}
{"bond": "C5-C7", "length_angstrom": 1.529}
{"bond": "C5-C8", "length_angstrom": 1.542}
{"bond": "C8-C9", "length_angstrom": 1.546}
{"bond": "C9-C10", "length_angstrom": 1.523}
{"bond": "C10-N11", "length_angstrom": 1.459}
{"bond": "N11-C12", "length_angstrom": 1.464}
{"bond": "C12-C8", "length_angstrom": 1.545}
{"bond": "C1-H13", "length_angstrom": 1.091}
{"bond": "C1-H14", "length_angstrom": 1.090}
{"bond": "C1-H15", "length_angstrom": 1.086}
{"bond": "C4-H16", "length_angstrom": 1.092}
{"bond": "C4-H17", "length_angstrom": 1.090}
{"bond": "C6-H18", "length_angstrom": 1.092}
{"bond": "C6-H19", "length_angstrom": 1.089}
{"bond": "C6-H20", "length_angstrom": 1.092}
{"bond": "C7-H21", "length_angstrom": 1.089}
{"bond": "C7-H22", "length_angstrom": 1.089}
{"bond": "C7-H23", "length_angstrom": 1.091}
{"bond": "C8-H24", "length_angstrom": 1.089}
{"bond": "C9-H25", "length_angstrom": 1.089}
{"bond": "C9-H26", "length_angstrom": 1.088}
{"bond": "C10-H27", "length_angstrom": 1.100}
{"bond": "C10-H28", "length_angstrom": 1.089}
{"bond": "N11-H29", "length_angstrom": 1.011}
{"bond": "C12-H30", "length_angstrom": 1.096}
{"bond": "C12-H31", "length_angstrom": 1.089}

{"angle": "C1-C2-O3", "value_degrees": 121.4}
{"angle": "C1-C2-C4", "value_degrees": 117.4}
{"angle": "O3-C2-C4", "value_degrees": 121.3}
{"angle": "C2-C4-C5", "value_degrees": 114.7}
{"angle": "C4-C5-C6", "value_degrees": 109.5}
{"angle": "C4-C5-C7", "value_degrees": 106.8}
{"angle": "C4-C5-C8", "value_degrees": 110.4}
{"angle": "C6-C5-C7", "value_degrees": 109.1}
{"angle": "C6-C5-C8", "value_degrees": 109.0}
{"angle": "C7-C5-C8", "value_degrees": 112.0}
{"angle": "C5-C8-C9", "value_degrees": 114.3}
{"angle": "C5-C8-C12", "value_degrees": 115.0}
{"angle": "C9-C8-C12", "value_degrees": 103.9}
{"angle": "C8-C9-C10", "value_degrees": 103.8}